**Enthalpies of homolysis, calculated (gas phase, 298.15 K, ±0.5 kcal/mol)**

**O=C=C(CF)CCO**

{"bond": "O-H", "radicals_formed": "[O]CCC(=C=O)CF + hydrogen atom ([H])", "enthalpy_of_homolysis_kcal_per_mol": 106.8}
{"bond": "C-F", "radicals_formed": "[CH2]C(=C=O)CCO + fluorine atom ([F])", "enthalpy_of_homolysis_kcal_per_mol": 102.5}
{"bond": "C-O", "radicals_formed": "[CH2]CC(=C=O)CF + hydroxyl radical ([OH])", "enthalpy_of_homolysis_kcal_per_mol": 96.2}
{"bond": "C-H", "radicals_formed": "O=C=C([CH]F)CCO + hydrogen atom ([H])", "enthalpy_of_homolysis_kcal_per_mol": 95.8}
{"bond": "C-H", "radicals_formed": "O=C=C(CF)C[CH]O + hydrogen atom ([H])", "enthalpy_of_homolysis_kcal_per_mol": 95.1}
{"bond": "C-C", "radicals_formed": "O=C=[C]CCO + [CH2]F", "enthalpy_of_homolysis_kcal_per_mol": 93.3}
{"bond": "C-C", "radicals_formed": "O=C=[C]CF + [CH2]CO", "enthalpy_of_homolysis_kcal_per_mol": 93.2}
{"bond": "C-H", "radicals_formed": "O=C=C([CH]CO)CF + hydrogen atom ([H])", "enthalpy_of_homolysis_kcal_per_mol": 91.9}
{"bond": "C-C", "radicals_formed": "[CH2]C(=C=O)CF + [CH2]O", "enthalpy_of_homolysis_kcal_per_mol": 78.5}

**O=C(CCO)Cc1ccncc1**

{"bond": "C-H", "radicals_formed": "O=C(CCO)Cc1[c]cncc1 + hydrogen atom ([H])", "enthalpy_of_homolysis_kcal_per_mol": 113.5}
{"bond": "C-H", "radicals_formed": "O=C(CCO)Cc1c[c]ncc1 + hydrogen atom ([H])", "enthalpy_of_homolysis_kcal_per_mol": 107.7}
{"bond": "O-H", "radicals_formed": "[O]CCC(=O)Cc1ccncc1 + hydrogen atom ([H])", "enthalpy_of_homolysis_kcal_per_mol": 107.7}
{"bond": "C-C", "radicals_formed": "[CH2]C(=O)CCO + [c]1ccncc1", "enthalpy_of_homolysis_kcal_per_mol": 96.2}
{"bond": "C-O", "radicals_formed": "[CH2]CC(=O)Cc1ccncc1 + hydroxyl radical ([OH])", "enthalpy_of_homolysis_kcal_per_mol": 96.2}
{"bond": "C-H", "radicals_formed": "O=C(C[CH]O)Cc1ccncc1 + hydrogen atom ([H])", "enthalpy_of_homolysis_kcal_per_mol": 94.9}
{"bond": "C-H", "radicals_formed": "O=C([CH]CO)Cc1ccncc1 + hydrogen atom ([H])", "enthalpy_of_homolysis_kcal_per_mol": 93.9}
{"bond": "C-C", "radicals_formed": "O=[C]Cc1ccncc1 + [CH2]CO", "enthalpy_of_homolysis_kcal_per_mol": 86.9}
{"bond": "C-H", "radicals_formed": "O=C([CH]c1ccncc1)CCO + hydrogen atom ([H])", "enthalpy_of_homolysis_kcal_per_mol": 85.3}
{"bond": "C-C", "radicals_formed": "[CH2]C(=O)Cc1ccncc1 + [CH2]O", "enthalpy_of_homolysis_kcal_per_mol": 83.3}
{"bond": "C-C", "radicals_formed": "O=[C]CCO + [CH2]c1ccncc1", "enthalpy_of_homolysis_kcal_per_mol": 73.0}